Distorted molecules: calculated positions (Å), displacements from the relaxed shape (Å), forces (eV/Å, ±0.009) and work on the way back, half of force times distance (eV); atoms in the order of the SMILES, hydrogens last

**S=C(Cc1ccc(Cl)cc1)OCC1CCC1**

S1: at (2.285, -2.655, -0.831); moved by (0.000, 0.000, 0.000); force (0.007, -0.002, 0.001); work (0.000)
C2: at (1.489, -1.246, -1.024); moved by (0.000, 0.000, 0.000); force (-0.034, -0.013, 0.005); work (0.000)
C3: at (2.157, 0.088, -1.248); moved by (0.000, 0.000, 0.000); force (0.000, 0.031, -0.022); work (0.000)
C4: at (2.063, 0.923, 0.005); moved by (0.000, 0.000, 0.000); force (0.011, -0.004, 0.015); work (0.000)
C5: at (1.015, 1.821, 0.192); moved by (0.000, 0.000, 0.000); force (0.009, 0.015, 0.045); work (0.000)
C6: at (0.899, 2.550, 1.371); moved by (0.000, 0.000, 0.000); force (-0.014, -0.015, -0.059); work (0.000)
C7: at (1.845, 2.370, 2.369); moved by (0.000, 0.000, 0.000); force (0.013, -0.003, 0.035); work (0.000)
Cl8: at (1.710, 3.271, 3.843); moved by (0.000, 0.000, 0.000); force (0.000, 0.001, -0.007); work (0.000)
C9: at (2.899, 1.481, 2.208); moved by (0.000, 0.000, 0.000); force (0.009, 0.002, -0.021); work (0.000)
C10: at (3.001, 0.761, 1.024); moved by (0.000, 0.000, 0.000); force (-0.005, -0.007, -0.003); work (0.000)
O11: at (0.173, -1.079, -0.966); moved by (0.000, 0.000, 0.000); force (0.029, 0.009, 0.000); work (0.000)
C12: at (-0.654, -2.209, -0.644); moved by (0.000, 0.000, 0.000); force (-0.007, -0.018, -0.006); work (0.000)
C13: at (-2.069, -1.716, -0.517); moved by (0.000, 0.000, 0.000); force (0.011, 0.062, -0.061); work (0.000)
C14: at (-2.383, -0.542, 0.438); moved by (0.000, 0.000, 0.000); force (2.015, 1.409, -5.634); work (0.000)
C15: at (-3.424, -0.051, -0.592); moved by (0.000, 0.000, 0.000); force (0.060, 0.026, -0.062); work (0.000)
C16: at (-2.702, -0.896, -1.665); moved by (0.000, 0.000, 0.000); force (-0.044, -0.056, -0.019); work (0.000)
H17: at (3.194, -0.087, -1.519); moved by (0.000, 0.000, 0.000); force (0.007, -0.003, -0.001); work (0.000)
H18: at (1.652, 0.594, -2.072); moved by (0.000, 0.000, 0.000); force (0.002, -0.012, 0.014); work (0.000)
H19: at (0.279, 1.954, -0.589); moved by (0.000, 0.000, 0.000); force (-0.012, -0.001, -0.012); work (0.000)
H20: at (0.089, 3.248, 1.515); moved by (0.000, 0.000, 0.000); force (-0.002, 0.008, 0.005); work (0.000)
H21: at (3.626, 1.358, 2.997); moved by (0.000, 0.000, 0.000); force (-0.001, 0.000, 0.007); work (0.000)
H22: at (3.814, 0.059, 0.894); moved by (0.000, 0.000, 0.000); force (-0.008, 0.003, 0.001); work (0.000)
H23: at (-0.288, -2.648, 0.285); moved by (0.000, 0.000, 0.000); force (-0.001, 0.005, -0.012); work (0.000)
H24: at (-0.546, -2.952, -1.435); moved by (0.000, 0.000, 0.000); force (0.009, -0.001, 0.001); work (0.000)
H25: at (-2.700, -2.574, -0.277); moved by (0.000, 0.000, 0.000); force (-0.006, -0.007, 0.011); work (0.000)
H26: at (-1.535, 0.138, 0.504); moved by (0.000, 0.000, 0.000); force (0.028, 0.019, -0.104); work (0.000)
H27: at (-2.687, -0.756, 1.320); moved by (0.042, 0.029, -0.121); force (-2.083, -1.465, 5.892); work (0.421)
H28: at (-4.414, -0.449, -0.375); moved by (0.000, 0.000, 0.000); force (-0.003, -0.003, 0.011); work (0.000)
H29: at (-3.501, 1.020, -0.761); moved by (0.000, 0.000, 0.000); force (-0.008, -0.003, -0.009); work (0.000)
H30: at (-3.308, -1.430, -2.394); moved by (0.000, 0.000, 0.000); force (0.011, 0.014, -0.004); work (0.000)
H31: at (-1.942, -0.312, -2.182); moved by (0.000, 0.000, 0.000); force (0.008, 0.011, -0.006); work (0.000)

Sum of the work: 0.421 eV. Energy above the relaxed shape: 0.368 eV

**C=C[C@@H](N/C=C\C(F)(F)F)c1ccco1**

C1: at (0.150, -2.308, 1.167); moved by (-0.048, -0.010, 0.123); force (7.826, 0.912, -3.223); work (0.391)
C2: at (-0.765, -1.447, 1.101); moved by (0.047, -0.008, -0.058); force (-5.106, 1.815, 1.639); work (0.175)
C3: at (-0.770, -0.045, 0.710); moved by (-0.014, -0.056, -0.030); force (-0.306, 4.306, 2.168); work (0.151)
N4: at (0.496, 0.541, 0.299); moved by (-0.044, 0.098, 0.048); force (0.147, -2.464, -5.599); work (0.258)
C5: at (1.469, 0.824, 1.146); moved by (-0.078, 0.126, 0.012); force (5.413, -0.912, 0.112); work (0.268)
C6: at (2.911, 0.749, 0.921); moved by (0.036, -0.022, -0.007); force (-6.411, -1.127, -4.361); work (0.088)
C7: at (3.674, 0.517, -0.444); moved by (0.091, 0.004, -0.100); force (-7.112, -3.314, 4.902); work (0.575)
F8: at (4.134, 1.570, -0.861); moved by (-0.022, -0.045, -0.008); force (2.257, 3.823, -3.070); work (0.099)
F9: at (4.577, -0.366, -0.189); moved by (0.004, 0.015, 0.002); force (1.694, -1.346, -1.006); work (0.008)
F10: at (2.678, -0.058, -1.368); moved by (-0.095, -0.084, -0.060); force (2.414, 0.966, 0.724); work (0.177)
C11: at (-1.853, 0.351, -0.247); moved by (-0.053, 0.066, 0.042); force (-1.356, -4.514, -4.754); work (0.213)
C12: at (-2.480, -0.456, -1.281); moved by (-0.029, 0.050, -0.100); force (0.474, 1.907, 2.809); work (0.100)
C13: at (-3.432, 0.490, -2.036); moved by (-0.126, 0.129, -0.101); force (0.430, -19.259, -3.710); work (1.082)
C14: at (-3.137, 1.459, -1.533); moved by (-0.032, -0.146, -0.095); force (1.772, 21.748, 5.384); work (1.872)
O15: at (-2.235, 1.575, -0.605); moved by (-0.044, -0.007, -0.172); force (1.972, 1.618, 3.561); work (0.355)
H16: at (1.287, -1.973, 0.685); moved by (0.132, 0.028, 0.047); force (-3.245, -1.273, 1.470); work (0.197)
H17: at (-0.015, -3.285, 1.362); moved by (-0.105, 0.038, -0.004); force (-0.222, -2.736, 1.115); work (0.043)
H18: at (-1.687, -1.726, 1.661); moved by (0.071, 0.037, 0.086); force (0.175, 0.163, -0.935); work (0.031)
H19: at (-1.026, 0.591, 1.693); moved by (-0.039, -0.039, 0.081); force (0.408, -1.328, -1.599); work (0.047)
H20: at (0.870, 0.078, -0.708); moved by (0.079, -0.048, -0.039); force (-1.320, 1.872, 3.620); work (0.168)
H21: at (1.142, 0.959, 2.159); moved by (-0.052, 0.057, 0.021); force (0.042, 0.395, 0.425); work (-0.015)
H22: at (3.491, 1.083, 1.632); moved by (-0.022, 0.030, -0.117); force (2.938, 1.586, 3.682); work (0.224)
H23: at (-2.373, -1.500, -1.320); moved by (-0.041, 0.069, -0.036); force (-0.133, -1.133, -0.319); work (0.031)
H24: at (-3.985, 0.054, -2.721); moved by (-0.009, -0.039, 0.010); force (-2.781, -0.887, -3.149); work (-0.014)
H25: at (-3.488, 2.491, -1.767); moved by (0.027, -0.078, -0.092); force (0.030, -0.817, 0.117); work (-0.027)

Sum of the work: 6.495 eV. Energy above the relaxed shape: 6.417 eV

**CP(C)[C@@H]1CC[C@H]([Si](C)(C)C)C1=O**

C1: at (2.806, -2.788, -0.591); moved by (-0.028, -0.009, 0.006); force (2.377, 1.068, 0.067); work (0.038)
P2: at (1.947, -1.206, -0.728); moved by (0.021, -0.021, -0.010); force (-0.550, 0.776, 0.504); work (0.016)
C3: at (3.286, -0.018, -0.212); moved by (0.009, 0.031, 0.010); force (-0.183, -1.111, 0.040); work (0.018)
C4: at (0.991, -1.323, 0.895); moved by (-0.004, -0.032, 0.001); force (0.222, 0.607, 0.284); work (0.010)
C5: at (-0.251, -2.255, 0.767); moved by (-0.038, -0.031, 0.002); force (1.750, 1.068, -1.725); work (0.052)
C6: at (-1.316, -1.315, 0.168); moved by (-0.002, 0.013, -0.012); force (0.156, -0.650, 1.254); work (0.012)
C7: at (-1.071, 0.017, 0.864); moved by (0.029, -0.023, 0.019); force (-0.797, 1.034, -0.299); work (0.026)
Si8: at (-1.620, 1.545, -0.176); moved by (0.001, -0.006, -0.006); force (-0.253, 0.023, 0.895); work (0.003)
C9: at (-1.632, 3.055, 0.946); moved by (0.015, -0.001, 0.018); force (0.033, 0.185, -0.713); work (0.006)
C10: at (-0.416, 1.788, -1.547); moved by (-0.003, 0.000, 0.024); force (-0.563, -0.339, -1.201); work (0.014)
C11: at (-3.348, 1.227, -0.839); moved by (-0.020, 0.024, 0.006); force (0.898, -0.813, -0.433); work (0.020)
C12: at (0.395, 0.079, 1.248); moved by (0.025, 0.021, 0.033); force (-2.600, -5.016, -2.602); work (0.128)
O13: at (0.963, 0.974, 1.699); moved by (0.000, -0.021, -0.006); force (2.606, 3.999, 2.113); work (0.048)
H14: at (3.597, -2.795, -1.384); moved by (0.032, 0.033, 0.020); force (-0.713, -0.301, 0.570); work (0.011)
H15: at (3.311, -2.883, 0.383); moved by (-0.042, -0.008, 0.025); force (-0.089, 0.036, -0.249); work (0.001)
H16: at (2.145, -3.590, -0.695); moved by (-0.003, 0.025, 0.023); force (-0.967, -1.269, -0.427); work (0.019)
H17: at (2.868, 0.958, -0.051); moved by (-0.011, 0.008, 0.005); force (-0.110, 0.387, 0.034); work (-0.002)
H18: at (3.778, -0.368, 0.696); moved by (0.009, 0.013, 0.004); force (-0.073, 0.076, 0.138); work (0.000)
H19: at (4.035, 0.006, -0.991); moved by (0.027, 0.010, 0.037); force (0.114, 0.151, -0.309); work (0.003)
H20: at (1.707, -1.571, 1.699); moved by (0.008, -0.010, 0.017); force (-0.237, -0.149, -0.304); work (0.003)
H21: at (0.026, -3.109, 0.137); moved by (0.046, -0.008, -0.009); force (-0.460, 0.053, 0.117); work (0.011)
H22: at (-0.503, -2.590, 1.726); moved by (0.006, -0.012, -0.029); force (-0.619, -0.571, 1.383); work (0.018)
H23: at (-2.306, -1.725, 0.358); moved by (0.006, 0.001, 0.003); force (-0.125, 0.192, -0.152); work (0.001)
H24: at (-1.167, -1.212, -0.882); moved by (0.008, 0.038, 0.018); force (0.094, -0.085, -0.886); work (0.009)
H25: at (-1.633, 0.077, 1.802); moved by (0.014, -0.017, 0.007); force (-0.024, 0.000, 0.051); work (0.000)
H26: at (-0.635, 3.219, 1.366); moved by (0.028, 0.007, -0.006); force (-0.251, -0.017, 0.061); work (0.004)
H27: at (-1.913, 3.944, 0.348); moved by (0.003, -0.004, -0.011); force (0.150, -0.343, 0.303); work (0.001)
H28: at (-2.374, 2.946, 1.735); moved by (-0.005, 0.002, -0.002); force (0.079, 0.005, 0.145); work (0.000)
H29: at (-0.703, 2.601, -2.221); moved by (0.038, 0.001, 0.002); force (-0.107, 0.014, 0.151); work (0.002)
H30: at (0.549, 2.020, -1.182); moved by (-0.028, -0.027, 0.008); force (1.096, 0.315, 0.542); work (0.017)
H31: at (-0.286, 0.906, -2.188); moved by (0.023, 0.018, -0.009); force (-0.147, 0.040, 0.203); work (0.002)
H32: at (-4.030, 1.013, -0.041); moved by (0.013, -0.019, -0.002); force (-0.446, -0.051, 0.481); work (0.003)
H33: at (-3.297, 0.319, -1.473); moved by (0.035, -0.003, 0.016); force (-0.176, 0.491, 0.155); work (0.003)
H34: at (-3.727, 2.053, -1.423); moved by (-0.037, 0.005, 0.011); force (-0.080, 0.193, -0.190); work (-0.001)

Sum of the work: 0.496 eV. Energy above the relaxed shape: 0.482 eV

**COC(=O)[C@@H](C=O)/C=C/S(C)(=O)=O**

C1: at (-1.668, -2.474, -2.945); moved by (-0.032, 0.022, 0.026); force (2.483, -0.056, -1.761); work (0.063)
O2: at (-1.711, -1.425, -2.009); moved by (-0.014, 0.008, -0.003); force (-0.015, -0.026, 0.465); work (0.001)
C3: at (-1.013, -1.697, -0.919); moved by (-0.009, -0.033, -0.027); force (1.193, 0.495, 2.093); work (0.042)
O4: at (-0.359, -2.699, -0.673); moved by (0.025, -0.029, -0.013); force (-1.085, 1.118, -0.677); work (0.025)
C5: at (-1.083, -0.485, 0.107); moved by (0.012, 0.020, 0.028); force (-1.417, -1.627, -1.366); work (0.044)
C6: at (-1.594, -1.028, 1.451); moved by (0.005, 0.002, 0.028); force (2.047, -1.375, -2.290); work (0.028)
O7: at (-2.397, -0.455, 2.067); moved by (0.023, -0.013, -0.007); force (-2.399, 1.622, 2.099); work (0.045)
C8: at (0.239, 0.062, 0.303); moved by (-0.039, -0.003, 0.007); force (2.723, 0.327, 0.121); work (0.053)
C9: at (0.549, 1.361, 0.294); moved by (0.026, -0.011, -0.001); force (-1.987, 0.751, -0.351); work (0.030)
S10: at (2.145, 1.989, 0.507); moved by (-0.020, 0.031, -0.011); force (1.975, -2.065, 0.257); work (0.053)
C11: at (2.067, 2.770, 2.098); moved by (-0.027, 0.012, 0.008); force (1.957, -0.526, -0.342); work (0.031)
O12: at (2.407, 2.984, -0.496); moved by (0.008, 0.022, -0.019); force (-0.257, -0.170, 0.380); work (0.007)
O13: at (3.026, 0.818, 0.636); moved by (-0.009, -0.007, 0.003); force (-1.012, 1.653, -0.195); work (0.002)
H14: at (-1.969, -3.396, -2.529); moved by (0.054, 0.018, 0.011); force (-0.600, -0.869, 0.471); work (0.021)
H15: at (-2.234, -2.175, -3.802); moved by (0.016, -0.007, -0.002); force (-0.577, 0.121, -0.175); work (0.005)
H16: at (-0.598, -2.626, -3.314); moved by (0.011, 0.024, -0.026); force (-1.297, 0.237, 0.602); work (0.012)
H17: at (-1.809, 0.230, -0.284); moved by (-0.023, -0.026, -0.009); force (0.140, 0.104, 0.238); work (0.004)
H18: at (-1.154, -1.986, 1.744); moved by (-0.011, -0.011, -0.015); force (0.166, -0.256, 0.217); work (0.001)
H19: at (1.093, -0.631, 0.448); moved by (0.002, 0.000, -0.024); force (-0.681, 0.278, 0.003); work (0.001)
H20: at (-0.235, 2.131, 0.118); moved by (-0.008, 0.000, 0.006); force (0.666, -0.538, 0.135); work (0.002)
H21: at (1.883, 2.026, 2.865); moved by (0.029, 0.003, 0.012); force (-0.216, -0.011, -0.063); work (0.004)
H22: at (3.100, 3.185, 2.242); moved by (0.016, 0.009, -0.013); force (-1.028, -0.172, -0.133); work (0.008)
H23: at (1.332, 3.520, 2.016); moved by (-0.021, -0.031, -0.036); force (-0.779, 0.984, 0.268); work (0.012)

Sum of the work: 0.494 eV. Energy above the relaxed shape: 0.504 eV